Computed enthalpies of isomers (isolated molecules, 298.15 K)

C9H13N3O (±1 kJ/mol):

isomer	relative enthalpy (kJ/mol)
C(=N\c1ccno1)/[C@@H]1CCCCN1	0
C(=N/c1ccno1)/[C@@H]1CCCCN1	11

C7H11N3O (±2 kJ/mol):

isomer	relative enthalpy (kJ/mol)
CC(=O)c1c[nH]c(N(C)C)n1	0
CN(C)c1ncc(CO)cn1	23
NC[C@@H](O)Cc1cccnn1	91
CN(C)c1cnnc(CO)c1	133

C9H13F3OS (±1 kJ/mol):

isomer	relative enthalpy (kJ/mol)
FC(F)(F)[C@@H]1CO[C@@H]2CCC[C@@H]2[C@H]1S	0
FC(F)(F)[C@@H]1CO[C@@H]2CCC[C@H]2[C@H]1S	4
FC(F)(F)[C@@H]1CO[C@@H]2CCC[C@H]2[C@@H]1S	8
FC(F)(F)[C@@H]1CO[C@@H]2CCC[C@@H]2[C@@H]1S	8

C5H8N2O (±0.8 kJ/mol):

isomer	relative enthalpy (kJ/mol)
N/N=C/C=C/[C@@H]1CO1	0
N/N=C/C=C\[C@@H]1CO1	8
N/N=C\C=C\[C@@H]1CO1	9
N/N=C\C=C/[C@@H]1CO1	16

C16H16 (±1.1 kJ/mol):

isomer	relative enthalpy (kJ/mol)
CC/C=C/c1cccc(-c2ccccc2)c1	0
CC/C=C\c1cccc(-c2ccccc2)c1	7

C12H13NO2 (±3 kJ/mol):

isomer	relative enthalpy (kJ/mol)
CC#CCC(=N)OCOc1ccccc1	0
C#CCCC(=N)OCOc1ccccc1	17
C#CCOC(=N)Cc1ccc(OC)cc1	39